# Calculated electron affinities of radicals (gas phase, 298.15 K, machine-learned potential, ±2 kJ/mol)

| radical | anion | electron affinity (kJ/mol) |
| --- | --- | --- |
| CC(=O)OC1CCN([O])CC1 | CC(=O)OC1CCN([O-])CC1 | 74.9 |
| CC(=O)OC1CC[N]CC1 | CC(=O)OC1CC[N-]CC1 | 101.4 |
| CC(=O)ON1CCC(C[NH])CC1 | CC(=O)ON1CCC(C[NH-])CC1 | 101.7 |
| [CH2]C(=O)OC1CCNCC1 | [CH2-]C(=O)OC1CCNCC1 | 170.0 |
| [CH2]C(=O)ON1CCC(C)CC1 | [CH2-]C(=O)ON1CCC(C)CC1 | 171.6 |
| [CH2]C(=O)ON1CCC(C2CC2)CC1 | [CH2-]C(=O)ON1CCC(C2CC2)CC1 | 172.5 |
| CC(=O)ON1CC[C](C(C)=O)CC1 | CC(=O)ON1CC[C-](C(C)=O)CC1 | 172.7 |
| [CH2]C(=O)ON1CCC(CN)CC1 | [CH2-]C(=O)ON1CCC(CN)CC1 | 174.6 |
| [CH2]C(=O)OC1CCN(CO)CC1 | [CH2-]C(=O)OC1CCN(CO)CC1 | 179.9 |
| [CH2]C(=O)OC1CCN(O)CC1 | [CH2-]C(=O)OC1CCN(O)CC1 | 180.0 |
| [CH2]C(=O)OC1CCN(N(C)C)CC1 | [CH2-]C(=O)OC1CCN(N(C)C)CC1 | 180.4 |
| [CH2]C(=O)ON1CCC(F)CC1 | [CH2-]C(=O)ON1CCC(F)CC1 | 186.9 |
| [CH2]C(=O)ON1CCC(C(C)=O)CC1 | [CH2-]C(=O)ON1CCC(C(C)=O)CC1 | 187.4 |
| [CH2]C(=O)ON1CCC(Cl)CC1 | [CH2-]C(=O)ON1CCC(Cl)CC1 | 190.1 |
| [CH2]C(=O)ON1CCC(C=O)CC1 | [CH2-]C(=O)ON1CCC(C=O)CC1 | 190.7 |
| CC(=O)ON1CC[C](C=O)CC1 | CC(=O)ON1CC[C-](C=O)CC1 | 194.7 |
| [CH2]C(=O)ON1CCC(C(C)(C)C)CC1 | [CH2-]C(=O)ON1CCC(C(C)(C)C)CC1 | 200.9 |
| [CH2]C(=O)C1CCN(OC(C)=O)CC1 | [CH2-]C(=O)C1CCN(OC(C)=O)CC1 | 211.1 |
| CC(=O)OC1CCN(C[O])CC1 | CC(=O)OC1CCN(C[O-])CC1 | 223.8 |